## Computed conformers (gas phase, atoms numbered as in the SMILES, hydrogens last, from a machine-learned potential, ±0.4 kJ/mol)

### C#CC(=C)CO/C=C\C(F)(F)F

conformer,shape,energy above the lowest (kJ/mol)
1,C2-C3-C5-O6 -175°; C3-C5-O6-C7 81°; C5-O6-C7-C8 -168°; C7-C8-C9-F10 178°,0.00
2,C2-C3-C5-O6 -179°; C3-C5-O6-C7 -169°; C5-O6-C7-C8 -172°; C7-C8-C9-F10 66°,4.04
3,C2-C3-C5-O6 179°; C3-C5-O6-C7 176°; C5-O6-C7-C8 178°; C7-C8-C9-F10 -118°,5.41

### CS[C@H](/C=N/O)O[C@H](N)n1nnnc1OCCO

conformer,shape,energy above the lowest (kJ/mol)
1,C1-S2-C3-C4 63°; S2-C3-C4-N5 -116°; C4-N5-O6-H24 179°; S2-C3-O7-C8 -163°; C3-O7-C8-N9 -164°; hydrogen bond O18-H···N13 1.96 Å,0.00
2,C1-S2-C3-C4 36°; S2-C3-C4-N5 -122°; C4-N5-O6-H24 -173°; S2-C3-O7-C8 43°; C3-O7-C8-N9 -154°; hydrogen bond O18-H···N13 1.93 Å,2.39
3,C1-S2-C3-C4 66°; S2-C3-C4-N5 113°; C4-N5-O6-H24 180°; S2-C3-O7-C8 -77°; C3-O7-C8-N9 -158°,9.60
4,C1-S2-C3-C4 -169°; S2-C3-C4-N5 -126°; C4-N5-O6-H24 -179°; S2-C3-O7-C8 -154°; C3-O7-C8-N9 -163°,10.10